Isomers (calculated, gas phase, 298.15 K)

C13H16O2S (±0.03 eV):

isomer	ΔH relative to the lowest isomer listed (eV)
CC(=O)CCC(=S)OCCc1ccccc1	0.000
C=C[C@@H](COC)S/C=C/Oc1ccccc1	2.033
COc1ccc([C@@H]2CC[C@H](SC)C2=O)cc1	0.148

C13H15FO (±0.011 eV):

isomer	ΔH relative to the lowest isomer listed (eV)
C=C[C@@H](O/C=C\CC)c1ccc(F)cc1	0.021
C=C[C@@H](O/C=C/CC)c1ccc(F)cc1	0.000

C10H16O3 (±0.01 eV):

isomer	ΔH relative to the lowest isomer listed (eV)
CC(=O)OCC(=O)/C=C\CC(C)C	0.077
CC(=O)OCC(=O)/C=C/CC(C)C	0.000